# Calculated enthalpies of isomers (gas phase, 298.15 K)

## C10H14N2O (±0.6 kcal/mol)

isomer	relative enthalpy (kcal/mol)
CC(=O)c1cc(C(C)(C)C)ncn1	7.3
CC(=O)c1cnc(C(C)(C)C)nc1	9.4
CC(=O)Nc1cccnc1C(C)C	0.0
CC(=O)c1ccnc(C(C)(C)C)n1	7.2
CC(=O)c1ncc(C(C)(C)C)cn1	14.6
CC(=O)c1nccc(C(C)(C)C)n1	10.6

## C13H10N8 (±0.9 kcal/mol)

isomer	relative enthalpy (kcal/mol)
C[C@@H](c1ccnc2c1ncc1ncncc12)n1ncnn1	0.0
CN(c1cc2n[nH]nc2cn1)c1nccc2nnccc12	28.2

## C12H15BrN2O3S (±0.3 kcal/mol)

isomer	relative enthalpy (kcal/mol)
CCO[C@@H]1[C@H](Br)[C@@H]1C(=O)Nc1cncc(SC)c1O	1.4
CCO[C@@H]1[C@@H](Br)[C@@H]1C(=O)Nc1cncc(SC)c1O	0.3
CCO[C@@H]1[C@@H](Br)[C@H]1C(=O)Nc1cncc(SC)c1O	2.0
CCO[C@@H]1[C@H](Br)[C@H]1C(=O)Nc1cncc(SC)c1O	0.0

## C11H12N2 (±0.2 kcal/mol)

isomer	relative enthalpy (kcal/mol)
N#CC[C@@H]1C[N@@]1Cc1ccccc1	0.0
N#CC[C@@H]1C[N@]1Cc1ccccc1	3.4